**Conformers (calculated, gas phase, atoms numbered as in the SMILES, hydrogens last, ±0.4 kJ/mol)**

**C=C[C@@H](C=O)N/C=C\CN**

conformer: shape | ΔE (kJ/mol)
1: C1-C2-C3-C4 -19°; C2-C3-C4-O5 111°; C2-C3-N6-C7 166°; C3-N6-C7-C8 143°; C7-C8-C9-N10 -27°; hydrogen bond N6-H···N10 2.05 Å | 0.00
2: C1-C2-C3-C4 -115°; C2-C3-C4-O5 129°; C2-C3-N6-C7 79°; C3-N6-C7-C8 154°; C7-C8-C9-N10 42°; hydrogen bond N6-H···N10 2.20 Å | 2.78
3: C1-C2-C3-C4 113°; C2-C3-C4-O5 -109°; C2-C3-N6-C7 57°; C3-N6-C7-C8 156°; C7-C8-C9-N10 -47°; hydrogen bond N6-H···N10 2.10 Å | 3.14
4: C1-C2-C3-C4 108°; C2-C3-C4-O5 130°; C2-C3-N6-C7 79°; C3-N6-C7-C8 150°; C7-C8-C9-N10 -137° | 4.81
5: C1-C2-C3-C4 107°; C2-C3-C4-O5 130°; C2-C3-N6-C7 79°; C3-N6-C7-C8 157°; C7-C8-C9-N10 127° | 6.08

**C=C[C@@H](C=O)N/C=C/COC**

1: C1-C2-C3-C4 101°; C2-C3-C4-O5 128°; C2-C3-N6-C7 83°; C3-N6-C7-C8 -13°; C7-C8-C9-O10 116° | 0.00
2: C1-C2-C3-C4 99°; C2-C3-C4-O5 128°; C2-C3-N6-C7 85°; C3-N6-C7-C8 -16°; C7-C8-C9-O10 -116° | 1.74
3: C1-C2-C3-C4 -118°; C2-C3-C4-O5 131°; C2-C3-N6-C7 86°; C3-N6-C7-C8 -19°; C7-C8-C9-O10 -107° | 5.17
4: C1-C2-C3-C4 108°; C2-C3-C4-O5 131°; C2-C3-N6-C7 76°; C3-N6-C7-C8 151°; C7-C8-C9-O10 -114° | 8.24
5: C1-C2-C3-C4 109°; C2-C3-C4-O5 130°; C2-C3-N6-C7 76°; C3-N6-C7-C8 149°; C7-C8-C9-O10 117° | 9.66

**C=C[C@@H](C=O)N/C=C\COC**

1: C1-C2-C3-C4 -127°; C2-C3-C4-O5 -57°; C2-C3-N6-C7 80°; C3-N6-C7-C8 -151°; C7-C8-C9-O10 -36°; hydrogen bond N6-H···O10 2.11 Å | 0.00
2: C1-C2-C3-C4 109°; C2-C3-C4-O5 129°; C2-C3-N6-C7 76°; C3-N6-C7-C8 153°; C7-C8-C9-O10 103° | 0.04
3: C1-C2-C3-C4 -127°; C2-C3-C4-O5 -91°; C2-C3-N6-C7 171°; C3-N6-C7-C8 155°; C7-C8-C9-O10 -40°; hydrogen bond N6-H···O10 2.06 Å | 0.60
4: C1-C2-C3-C4 111°; C2-C3-C4-O5 -109°; C2-C3-N6-C7 57°; C3-N6-C7-C8 155°; C7-C8-C9-O10 -41°; hydrogen bond N6-H···O10 2.06 Å | 3.15
5: C1-C2-C3-C4 18°; C2-C3-C4-O5 -105°; C2-C3-N6-C7 173°; C3-N6-C7-C8 150°; C7-C8-C9-O10 -32°; hydrogen bond N6-H···O10 2.04 Å | 3.50

**C=C[C@@H](C=O)N/C=C\O**

1: C1-C2-C3-C4 109°; C2-C3-C4-O5 133°; C2-C3-N6-C7 83°; C3-N6-C7-C8 -123°; C7-C8-O9-H18 0° | 0.00
2: C1-C2-C3-C4 -19°; C2-C3-C4-O5 110°; C2-C3-N6-C7 165°; C3-N6-C7-C8 107°; C7-C8-O9-H18 -32°; hydrogen bond O9-H···O5 1.93 Å | 3.46
3: C1-C2-C3-C4 97°; C2-C3-C4-O5 112°; C2-C3-N6-C7 164°; C3-N6-C7-C8 107°; C7-C8-O9-H18 -31°; hydrogen bond O9-H···O5 1.92 Å | 4.03
4: C1-C2-C3-C4 -113°; C2-C3-C4-O5 127°; C2-C3-N6-C7 111°; C3-N6-C7-C8 -57°; C7-C8-O9-H18 -12°; hydrogen bond N6-H···O5 2.14 Å | 4.96
5: C1-C2-C3-C4 98°; C2-C3-C4-O5 135°; C2-C3-N6-C7 -59°; C3-N6-C7-C8 114°; C7-C8-O9-H18 2° | 6.09

18
C=C[C@@H](C=O)N/C=C\O conformer 1, 0.00 kJ/mol
C -1.923 -1.251 0.911
C -1.387 -0.412 0.027
C -0.074 -0.647 -0.659
C -0.297 -0.961 -2.126
O 0.328 -0.445 -3.019
N 0.811 0.494 -0.535
C 1.547 0.532 0.688
C 1.432 1.610 1.467
O 0.663 2.674 1.148
H -1.412 -2.160 1.201
H -2.878 -1.048 1.371
H -1.896 0.506 -0.242
H 0.366 -1.569 -0.240
H -1.070 -1.721 -2.327
H 1.406 0.542 -1.355
H 2.166 -0.306 0.987
H 1.951 1.717 2.407
H 0.265 2.445 0.294

18
C=C[C@@H](C=O)N/C=C\O conformer 2, 3.46 kJ/mol
C 2.780 -0.237 0.513
C 1.665 -0.899 0.817
C 0.274 -0.320 0.751
C 0.346 1.196 0.754
O 0.075 1.884 -0.202
N -0.442 -0.878 -0.377
C -1.848 -0.690 -0.379
C -2.499 0.153 -1.188
O -1.912 1.033 -2.042
H 2.772 0.804 0.214
H 3.741 -0.727 0.546
H 1.710 -1.946 1.088
H -0.262 -0.606 1.662
H 0.694 1.661 1.691
H -0.024 -0.571 -1.245
H -2.415 -1.332 0.280
H -3.577 0.153 -1.243
H -1.078 1.322 -1.641

18
C=C[C@@H](C=O)N/C=C\O conformer 3, 4.03 kJ/mol
C 1.360 -1.396 2.415
C 0.642 -0.443 1.824
C 0.306 -0.428 0.357
C -1.095 -1.012 0.220
O -2.060 -0.368 -0.121
N 0.432 0.902 -0.202
C 0.489 0.968 -1.619
C -0.502 1.415 -2.398
O -1.745 1.763 -1.972
H 1.784 -2.214 1.849
H 1.552 -1.374 3.478
H 0.229 0.374 2.406
H 0.989 -1.100 -0.168
H -1.202 -2.071 0.506
H -0.302 1.502 0.153
H 1.433 0.697 -2.069
H -0.350 1.572 -3.455
H -1.963 1.214 -1.204

18
C=C[C@@H](C=O)N/C=C\O conformer 4, 4.96 kJ/mol
C 0.023 -0.090 -2.199
C 0.920 0.200 -1.259
C 0.559 0.601 0.156
C 0.978 2.050 0.336
O 0.236 2.909 0.739
N -0.838 0.438 0.488
C -1.166 -0.573 1.421
C -0.846 -1.862 1.275
O -0.176 -2.413 0.223
H 0.335 -0.365 -3.195
H -1.035 -0.057 -1.977
H 1.979 0.171 -1.487
H 1.191 0.019 0.841
H 2.020 2.280 0.056
H -1.217 1.333 0.761
H -1.740 -0.281 2.288
H -1.104 -2.587 2.030
H -0.121 -1.774 -0.497

**C=C[C@@H](C=O)N/C=C/P(C)C**

1: C1-C2-C3-C4 -118°; C2-C3-C4-O5 129°; C2-C3-N6-C7 84°; C3-N6-C7-C8 -15°; C7-C8-P9-C10 128° | 0.00
2: C1-C2-C3-C4 98°; C2-C3-C4-O5 126°; C2-C3-N6-C7 81°; C3-N6-C7-C8 -12°; C7-C8-P9-C10 129° | 0.64
3: C1-C2-C3-C4 111°; C2-C3-C4-O5 129°; C2-C3-N6-C7 74°; C3-N6-C7-C8 158°; C7-C8-P9-C10 -129° | 8.65

**C=C[C@@H](C=O)N/C=C\P(C)C**

1: C1-C2-C3-C4 109°; C2-C3-C4-O5 128°; C2-C3-N6-C7 71°; C3-N6-C7-C8 156°; C7-C8-P9-C10 119° | 0.00
2: C1-C2-C3-C4 100°; C2-C3-C4-O5 114°; C2-C3-N6-C7 59°; C3-N6-C7-C8 21°; C7-C8-P9-C10 -132° | 1.53
3: C1-C2-C3-C4 109°; C2-C3-C4-O5 116°; C2-C3-N6-C7 52°; C3-N6-C7-C8 -165°; C7-C8-P9-C10 136° | 1.92
4: C1-C2-C3-C4 -103°; C2-C3-C4-O5 -99°; C2-C3-N6-C7 175°; C3-N6-C7-C8 -153°; C7-C8-P9-C10 -120° | 3.66
5: C1-C2-C3-C4 114°; C2-C3-C4-O5 -111°; C2-C3-N6-C7 175°; C3-N6-C7-C8 -152°; C7-C8-P9-C10 138° | 6.04